Calculated bond dissociation enthalpies (isolated molecules, 298.15 K, from a machine-learned potential, ±0.5 kcal/mol):

**CN(CC#N)C(=O)CC#N**

| bond | radicals formed | bond dissociation enthalpy (kcal/mol) |
| --- | --- | --- |
| C-C | [CH2]C(=O)N(C)CC#N + [C]#N | 114.2 |
| C-C | [CH2]N(C)C(=O)CC#N + [C]#N | 109.2 |
| C-H | [CH2]N(CC#N)C(=O)CC#N + [H] | 94.9 |
| C-H | CN(CC#N)C(=O)[CH]C#N + [H] | 92.6 |
| C-N | C[N]CC#N + N#CC[C]=O | 92.5 |
| C-N | [CH3] + N#CC[N]C(=O)CC#N | 92.3 |
| C-H | CN([CH]C#N)C(=O)CC#N + [H] | 85.3 |
| C-N | C[N]C(=O)CC#N + [CH2]C#N | 79.5 |
| C-C | CN([C]=O)CC#N + [CH2]C#N | 76.8 |

**CN(CC#N)C(=O)CC(C)(C)C**

| bond | radicals formed | bond dissociation enthalpy (kcal/mol) |
| --- | --- | --- |
| C-C | [CH2]N(C)C(=O)CC(C)(C)C + [C]#N | 109.3 |
| C-H | [CH2]C(C)(C)CC(=O)N(C)CC#N + [H] | 102.3 |
| C-H | CN(CC#N)C(=O)[CH]C(C)(C)C + [H] | 95.0 |
| C-H | [CH2]N(CC#N)C(=O)CC(C)(C)C + [H] | 93.4 |
| C-N | [CH3] + CC(C)(C)CC(=O)[N]CC#N | 90.1 |
| C-N | C[N]CC#N + CC(C)(C)C[C]=O | 89.8 |
| C-C | CN([C]=O)CC#N + [CH2]C(C)(C)C | 86.5 |
| C-C | C[C](C)CC(=O)N(C)CC#N + [CH3] | 86.0 |
| C-H | CN([CH]C#N)C(=O)CC(C)(C)C + [H] | 83.8 |
| C-C | [CH2]C(=O)N(C)CC#N + C[C](C)C | 83.0 |
| C-N | C[N]C(=O)CC(C)(C)C + [CH2]C#N | 79.5 |

**CN(CC#N)C(=O)CC1CO1**

| bond | radicals formed | bond dissociation enthalpy (kcal/mol) |
| --- | --- | --- |
| C-C | [CH2]N(C)C(=O)CC1CO1 + [C]#N | 109.6 |
| C-H | CN(CC#N)C(=O)CC1[CH]O1 + [H] | 104.5 |
| C-H | CN(CC#N)C(=O)C[C]1CO1 + [H] | 102.4 |
| C-H | [CH2]N(CC#N)C(=O)CC1CO1 + [H] | 94.3 |
| C-H | CN(CC#N)C(=O)[CH]C1CO1 + [H] | 93.8 |
| C-C | [CH2]C(=O)N(C)CC#N + [CH]1CO1 | 93.0 |
| C-N | C[N]CC#N + O=[C]CC1CO1 | 92.0 |
| C-N | [CH3] + N#CC[N]C(=O)CC1CO1 | 91.9 |
| C-C | CN([C]=O)CC#N + [CH2]C1CO1 | 84.5 |
| C-H | CN([CH]C#N)C(=O)CC1CO1 + [H] | 84.4 |
| C-N | C[N]C(=O)CC1CO1 + [CH2]C#N | 80.4 |

**CN(CC#N)C(=O)CCN**

| bond | radicals formed | bond dissociation enthalpy (kcal/mol) |
| --- | --- | --- |
| C-C | [CH2]N(C)C(=O)CCN + [C]#N | 109.5 |
| N-H | CN(CC#N)C(=O)CC[NH] + [H] | 101.0 |
| C-H | CN(CC#N)C(=O)[CH]CN + [H] | 97.2 |
| C-H | [CH2]N(CC#N)C(=O)CCN + [H] | 93.8 |
| C-H | CN(CC#N)C(=O)C[CH]N + [H] | 92.7 |
| C-N | C[N]CC#N + NCC[C]=O | 92.1 |
| C-N | [CH3] + N#CC[N]C(=O)CCN | 91.2 |
| C-C | CN([C]=O)CC#N + [CH2]CN | 89.1 |
| C-N | [CH2]CC(=O)N(C)CC#N + [NH2] | 87.7 |
| C-H | CN([CH]C#N)C(=O)CCN + [H] | 85.4 |
| C-C | [CH2]C(=O)N(C)CC#N + [CH2]N | 81.4 |
| C-N | C[N]C(=O)CCN + [CH2]C#N | 80.6 |